Reaction enthalpies from bond strengths (computed, gas phase, 298.15 K, bond dissociation enthalpies in kJ/mol, ±2 kJ/mol)

CCOc1cccc(Cc2ccccc2)c1 + chlorine, ClCl -> CCOc1cccc(Cc2ccccc2Cl)c1 + hydrogen chloride, Cl: ΔH -125.5 kJ/mol
  broken: C-H in CCOc1cccc(Cc2ccccc2)c1 471.1, Cl-Cl in chlorine, ClCl 242.0
  formed: C-Cl in CCOc1cccc(Cc2ccccc2Cl)c1 407.5, H-Cl in hydrogen chloride, Cl 431.1

CCOc1cccc(Cl)c1 + hydrogen peroxide, OO -> CC(O)Oc1cccc(Cl)c1 + water, O: ΔH -299.1 kJ/mol
  broken: C-H in CCOc1cccc(Cl)c1 403.5, O-O in hydrogen peroxide, OO 209.5
  formed: C-O in CC(O)Oc1cccc(Cl)c1 415.7, H-O in water, O 496.4

CCOc1cccc(F)c1 + hydrogen chloride, Cl -> CCOc1cc(F)cc(Cl)c1 + hydrogen, [H][H]: ΔH 64.5 kJ/mol
  broken: C-H in CCOc1cccc(F)c1 472.3, Cl-H in hydrogen chloride, Cl 431.1
  formed: C-Cl in CCOc1cc(F)cc(Cl)c1 403.5, H-H in hydrogen, [H][H] 435.4